A relaxed molecule: calculated positions (Å); atoms in the order of the SMILES, hydrogens last

C1: at (2.550, 2.837, 0.045)
C2: at (1.358, 2.480, 0.930)
C3: at (0.459, 1.483, 0.292)
C4: at (0.142, 0.197, 0.586)
C5: at (-0.754, -0.155, -0.458)
N6: at (-1.412, -1.353, -0.690)
C7: at (-1.293, -2.487, 0.074)
C8: at (-2.071, -3.670, -0.442)
O9: at (-0.601, -2.542, 1.068)
N10: at (-0.960, 0.827, -1.301)
O11: at (-0.182, 1.879, -0.822)
H12: at (3.182, 3.573, 0.540)
H13: at (3.151, 1.956, -0.167)
H14: at (2.215, 3.255, -0.901)
H15: at (0.780, 3.377, 1.157)
H16: at (1.696, 2.062, 1.877)
H17: at (0.477, -0.415, 1.399)
H18: at (-2.002, -1.372, -1.504)
H19: at (-2.880, -3.388, -1.113)
H20: at (-1.386, -4.328, -0.973)
H21: at (-2.473, -4.215, 0.407)

Bonds of each atom but hydrogen, with their lengths:
C1: C2 1.527, H12 1.089, H13 1.087, H14 1.087
C2: C1 1.527, C3 1.486, H15 1.091, H16 1.089
C3: C2 1.486, C4 1.357, O11 1.345
C4: C3 1.357, C5 1.420, H17 1.071
C5: C4 1.420, N6 1.386, N10 1.310
N6: C5 1.386, C7 1.373, H18 1.006
C7: N6 1.373, C8 1.507, O9 1.212
C8: C7 1.507, H19 1.088, H20 1.088, H21 1.086
O9: C7 1.212
N10: C5 1.310, O11 1.393
O11: C3 1.345, N10 1.393

Double bond: C7=O9
Aromatic bonds: C3:C4, C3:O11, C4:C5, C5:N10, N10:O11

SMILES: CCc1cc(NC(C)=O)no1